Vibrations (computed, gas phase, harmonic)

C=CO, C2H4O

Vibrational wavenumbers, cm⁻¹: 442, 487, 711, 830, 962, 991, 1124, 1332, 1356, 1455, 1698, 3160, 3217, 3267, 3826
Zero-point energy: 1.541 eV
Entropy at 298.15 K (vibrations below 60 cm^-1 counted as 60): 255.9 J/(mol K)
Rotational constants (GHz): 60.295, 10.637, 9.042

F[C@H]1CCC[C@H](Br)C1, C6H10BrF

Vibrational wavenumbers, cm⁻¹: 108, 147, 207, 243, 270, 357, 404, 446, 498, 643, 735, 822, 857, 873, 901, 911, 994, 1017, 1052, 1072, 1116, 1138, 1172, 1202, 1243, 1274, 1298, 1339, 1366, 1366, 1384, 1394, 1402, 1406, 1476, 1483, 1497, 1505, 3037, 3038, 3050, 3050, 3076, 3096, 3098, 3102, 3109, 3123
Zero-point energy: 4.178 eV
Entropy at 298.15 K (vibrations below 60 cm^-1 counted as 60): 370.7 J/(mol K)
Rotational constants (GHz): 2.938, 0.724, 0.639